# Bond dissociation enthalpies of CO[SiH2]C(C)(C)C, computed (isolated molecules, 298.15 K, from a machine-learned potential, ±1.8 kJ/mol)

bond: radicals formed; bond dissociation enthalpy (kJ/mol)
- C-C: CO[SiH2][C](C)C + methyl radical, [CH3]; 347.9
- C-Si: CO[SiH2] + tert-butyl radical, C[C](C)C; 348.3
- C-O: methyl radical, [CH3] + CC(C)(C)[SiH2][O]; 390.4
- Si-H: CO[SiH]C(C)(C)C + hydrogen atom, [H]; 390.7
- C-H: [CH2]O[SiH2]C(C)(C)C + hydrogen atom, [H]; 404.1
- C-H: [CH2]C(C)(C)[SiH2]OC + hydrogen atom, [H]; 413.9
- O-Si: methoxy radical, C[O] + CC(C)(C)[SiH2]; 481.4